## Reaction energies (calculated, gas phase, 298.15 K, ±3 kJ/mol)

reaction: ΔH (kJ/mol) | ΔG (kJ/mol)
COP(OC)OCS(C)=O + chlorine (ClCl) -> COP(OCCl)OCS(C)=O + hydrogen chloride (Cl): -130.0 | -126.6
COP(OC)OCS(C)=O + chlorine (ClCl) -> COP(OC)OC(Cl)S(C)=O + hydrogen chloride (Cl): -124.1 | -123.9
bromocyclohexane (BrC1CCCCC1) + chlorine (ClCl) -> ClC1(Br)CCCCC1 + hydrogen chloride (Cl): -119.6 | -115.6
bromocyclohexane (BrC1CCCCC1) + ammonia (N) -> aminocyclohexane (NC1CCCCC1) + hydrogen bromide (Br): 23.9 | 26.6
NCOc1ncncn1 + chlorine (ClCl) -> NCOc1ncnc(Cl)n1 + hydrogen chloride (Cl): -122.1 | -121.7
NCOc1ncncn1 + nitric acid (O[N+](=O)[O-]) -> NCOc1ncnc([N+](=O)[O-])n1 + water (O): -93.1 | -89.7